Geometry, calculated (gas phase, Å, at the energy minimum)

**C=C/C=C(/Br)C(=O)C(N)=O, C6H6BrNO2**

Rotational constants (GHz): 0.984, 0.787, 0.493

16
C=C/C=C(/Br)C(=O)C(N)=O
H -1.7257 0.2249 0.7701
O 0.5748 0.6918 1.4386
C -3.0930 -1.2615 0.1867
N 2.5239 2.1956 0.3210
C 1.8387 1.3453 -0.4711
H 2.2857 2.2418 1.2954
C -0.7201 -1.3638 -0.3385
H -0.8995 -2.3030 -0.8480
H -3.2534 -2.2080 -0.3118
Br 1.9381 -1.8537 -1.1300
C 0.5328 -0.8818 -0.3341
C 0.9510 0.3791 0.3292
H -3.9505 -0.7777 0.6290
H 3.0183 2.9551 -0.1097
C -1.8728 -0.7138 0.2560
O 1.8516 1.3297 -1.6829

**C=C/C=C(/Br)C(=O)[N+](=O)[O-], C5H4BrNO3**

Rotational constants (GHz): 1.152, 0.760, 0.502

14
C=C/C=C(/Br)C(=O)[N+](=O)[O-]
C 1.1322 0.2358 1.1442
C 1.8362 0.0097 2.2625
Br -1.6740 -2.1039 -0.9578
H 1.2342 1.1667 0.6085
H 1.7516 -0.9254 2.7998
H 2.5103 0.7543 2.6578
O 0.3076 1.3118 -1.5012
O -2.7990 0.9905 -1.4982
C 0.2272 -0.7712 0.6317
H 0.1478 -1.6840 1.2104
N -1.8265 0.6711 -2.1610
C -0.5432 0.4907 -1.3615
C -0.5440 -0.6794 -0.4700
O -1.7606 0.5331 -3.3652

**C=C/C=C(\Br)C(=O)[N+](=O)[O-], C5H4BrNO3**

Rotational constants (GHz): 1.386, 0.704, 0.502

14
C=C/C=C(\Br)C(=O)[N+](=O)[O-]
C -0.4750 0.3776 0.2560
Br -2.2310 0.5213 -0.3912
C 1.2870 -2.0165 -1.9292
H 1.1544 -2.6496 -2.7933
C 0.4580 -0.4144 -0.3056
O -1.8914 1.5370 2.8652
H -0.6845 -1.2720 -1.9409
O 0.9656 1.1979 1.9761
C -0.0964 1.1728 1.4368
H 2.2590 -2.0124 -1.4547
N -1.1976 2.0440 2.0036
C 0.2835 -1.2615 -1.4597
H 1.4320 -0.4014 0.1716
O -1.2636 3.1772 1.5652